Calculated positions (Å) and forces (eV/Å, ±0.009), distorted molecules. Atoms in the order of the SMILES, hydrogens last

CC(=O)O/C=C\C(=O)OCC(C)(C)C:

Energy above the relaxed shape: 1.738 eV

atom x y z Fx Fy Fz
C1 2.016 -1.522 2.362 2.735 -5.308 -2.538
C2 3.001 -0.969 1.369 1.804 1.201 0.958
O3 4.236 -1.039 1.514 -3.185 0.169 -1.119
O4 2.322 -0.218 0.417 2.540 -1.047 0.154
C5 3.185 0.447 -0.533 -4.758 -1.321 2.762
C6 2.525 1.190 -1.364 2.272 1.715 -4.444
C7 1.094 1.325 -1.829 3.834 -1.358 4.731
O8 0.817 2.084 -2.642 -1.802 3.226 -4.757
O9 0.305 0.735 -0.995 -2.186 -1.168 1.014
C10 -1.106 0.927 -1.257 0.191 -0.537 0.057
C11 -1.918 0.086 -0.278 1.850 0.608 1.539
C12 -1.590 0.599 1.214 -1.103 -0.117 -2.114
C13 -3.336 0.252 -0.595 -2.480 1.408 -0.411
C14 -1.560 -1.371 -0.405 2.126 -0.614 1.034
H15 1.332 -2.209 1.785 0.587 0.592 0.575
H16 1.434 -0.853 2.791 -2.364 3.344 2.047
H17 2.601 -2.166 3.072 -0.754 0.855 -0.498
H18 4.166 0.405 -0.291 2.876 -0.136 0.349
H19 3.303 1.701 -2.056 -1.800 -0.482 0.933
H20 -1.369 1.975 -1.236 0.111 0.348 0.360
H21 -1.272 0.614 -2.272 -0.248 -0.313 -0.503
H22 -1.857 1.654 1.261 0.167 0.086 0.099
H23 -0.564 0.451 1.454 0.812 -0.021 0.073
H24 -2.201 0.078 1.923 -0.375 -0.407 0.365
H25 -3.682 1.329 -0.408 0.414 -1.335 -0.593
H26 -3.549 -0.059 -1.658 0.046 0.456 1.043
H27 -3.962 -0.352 0.078 0.173 0.011 -0.287
H28 -1.690 -1.781 -1.403 -0.128 0.089 -0.133
H29 -0.457 -1.478 -0.125 -1.348 -0.089 -0.474
H30 -2.121 -1.980 0.315 -0.004 0.145 -0.222

NC(=O)[C@@H]1C[C@@H]1c1ccc(C(F)(F)F)cc1:

Energy above the relaxed shape: 4.048 eV

atom x y z Fx Fy Fz
N1 2.073 1.473 2.418 -0.005 -0.056 0.011
C2 2.209 0.444 1.537 0.014 0.046 -0.003
O3 2.763 0.581 0.462 -0.002 -0.013 0.002
C4 1.639 -0.853 2.006 -0.002 -0.027 -0.082
C5 1.809 -2.049 1.123 0.035 0.021 0.012
C6 0.447 -1.449 1.243 -0.075 -0.003 0.043
C7 -0.256 -0.725 0.154 -1.524 -0.009 1.179
C8 -1.602 -0.399 0.346 1.983 -0.831 0.412
C9 -2.326 0.271 -0.630 -5.621 -0.993 5.756
C10 -2.104 0.722 -1.757 14.903 -2.926 -3.749
C11 -2.460 1.397 -2.857 -3.827 2.993 -2.771
F12 -3.767 1.107 -2.841 -2.638 0.497 -1.676
F13 -2.014 1.149 -4.093 0.337 -0.319 0.896
F14 -2.357 2.721 -2.668 0.317 0.479 -0.428
C15 -0.365 0.312 -2.027 -2.308 0.331 1.167
C16 0.352 -0.364 -1.049 -0.695 1.068 -1.907
H17 1.452 1.395 3.200 -0.006 0.001 0.008
H18 2.325 2.390 2.096 0.008 0.031 -0.014
H19 1.620 -0.998 3.076 -0.016 -0.003 0.009
H20 2.359 -1.861 0.214 0.013 0.001 -0.005
H21 1.983 -3.005 1.591 -0.009 -0.009 -0.002
H22 -0.232 -1.979 1.900 0.007 0.019 -0.018
H23 -2.091 -0.685 1.268 -0.037 0.069 -0.128
H24 -3.368 0.507 -0.471 -0.745 -0.427 1.431
H25 0.116 0.586 -2.955 -0.150 0.044 -0.072
H26 1.392 -0.592 -1.221 0.038 0.017 -0.073

O=C(/C=C(\O)C(=O)O)CF:

Energy above the relaxed shape: 0.149 eV

atom x y z Fx Fy Fz
O1 1.390 -0.796 -1.221 -0.530 -0.131 0.437
C2 0.981 -0.877 -0.041 1.699 -0.106 -1.295
C3 -0.058 -0.083 0.477 -1.142 1.131 -0.360
C4 -0.733 0.784 -0.340 1.078 -1.283 -0.332
O5 -0.442 0.876 -1.636 -1.161 1.077 0.157
C6 -1.879 1.601 0.121 -1.020 0.341 1.699
O7 -2.283 1.567 1.269 0.607 -0.017 -1.310
O8 -2.460 2.364 -0.805 0.724 -0.241 -1.032
C9 1.764 -1.799 0.840 0.089 -0.707 0.022
F10 1.296 -1.775 2.121 -0.149 0.055 0.646
H11 -0.315 -0.113 1.497 -0.281 -0.130 0.910
H12 0.304 0.278 -1.814 0.763 -0.580 -0.064
H13 -1.970 2.222 -1.654 -0.545 0.202 0.771
H14 2.820 -1.529 0.843 -0.095 0.181 -0.104
H15 1.683 -2.830 0.478 -0.036 0.211 -0.144

C=C(C)C[C@@H](C=O)C1CCC1:

Energy above the relaxed shape: 0.549 eV

atom x y z Fx Fy Fz
C1 -2.918 0.501 0.301 -0.686 1.871 -1.322
C2 -2.251 -0.497 0.819 1.937 -1.027 0.242
C3 -2.888 -1.609 1.570 1.633 0.086 1.922
C4 -0.733 -0.625 0.681 -0.397 -0.070 -1.762
C5 -0.028 0.527 -0.079 1.328 -0.096 3.262
C6 -0.054 1.821 0.763 -0.568 -2.380 -0.326
O7 -0.292 2.878 0.286 -0.107 1.918 -0.425
C8 1.452 0.221 -0.261 0.795 -1.875 1.357
C9 2.342 1.137 -1.059 1.492 1.595 0.007
C10 3.121 -0.061 -1.660 -2.376 -0.415 0.369
C11 1.848 -0.952 -1.253 1.244 1.478 0.952
H12 -2.458 1.300 -0.329 -0.408 -0.772 0.827
H13 -3.991 0.555 0.429 -0.032 0.033 -0.066
H14 -2.657 -2.582 1.147 -0.155 -0.054 -0.137
H15 -3.917 -1.450 1.709 -1.456 -0.027 -0.200
H16 -2.476 -1.620 2.632 -0.255 -0.103 -1.191
H17 -0.501 -1.551 0.113 -0.251 0.291 0.228
H18 -0.282 -0.801 1.637 0.290 0.176 0.753
H19 -0.443 0.713 -1.007 -1.053 0.428 -1.885
H20 0.107 1.670 1.846 0.233 0.097 0.085
H21 1.929 0.006 0.757 -0.621 0.220 -1.167
H22 2.995 1.912 -0.531 -1.107 -0.909 -0.547
H23 1.727 1.644 -1.798 0.165 0.160 -0.252
H24 3.365 -0.049 -2.706 0.223 0.114 -0.356
H25 3.956 -0.322 -1.055 0.671 -0.197 0.349
H26 1.120 -1.003 -2.027 -0.487 -0.164 -0.803
H27 2.053 -1.918 -0.826 -0.055 -0.378 0.083

N#CC/C=C\c1ccc(C#N)cc1:

Energy above the relaxed shape: 0.293 eV

atom x y z Fx Fy Fz
N1 -1.975 2.827 2.459 0.014 0.036 0.025
C2 -2.204 1.881 1.836 -0.016 -0.044 -0.024
C3 -2.461 0.690 1.022 -0.018 0.030 -0.017
C4 -2.338 0.978 -0.452 -0.040 0.014 -0.009
C5 -1.289 0.666 -1.220 -0.056 0.116 0.136
C6 -0.028 0.047 -0.782 -0.055 -0.904 -1.398
C7 0.629 0.443 0.387 0.099 -0.241 -0.220
C8 1.819 -0.158 0.769 -0.013 -0.003 -0.017
C9 2.372 -1.166 -0.022 -0.257 0.110 -0.107
C10 3.599 -1.795 0.373 -0.051 -0.009 -0.046
N11 4.585 -2.308 0.696 0.031 -0.005 0.009
C12 1.739 -1.556 -1.203 -1.346 0.170 -1.150
C13 0.515 -0.969 -1.652 3.265 1.859 5.954
H14 -3.468 0.340 1.246 0.000 0.003 0.003
H15 -1.764 -0.088 1.327 0.019 -0.017 0.006
H16 -3.195 1.451 -0.914 -0.004 -0.011 0.006
H17 -1.373 0.862 -2.283 0.002 0.003 0.000
H18 0.230 1.251 0.985 -0.032 0.004 -0.031
H19 2.326 0.155 1.669 0.015 0.007 0.023
H20 2.178 -2.328 -1.817 0.149 -0.068 0.067
H21 0.065 -1.244 -2.496 -1.707 -1.050 -3.213

O=C(CBr)OC(=O)Cc1ccc([N+](=O)[O-])cc1:

Energy above the relaxed shape: 11.732 eV

atom x y z Fx Fy Fz
O1 0.864 1.654 1.988 4.026 0.275 1.547
C2 -0.285 1.765 1.973 -4.086 0.457 -4.736
C3 -1.001 2.825 0.996 0.132 -0.100 2.003
Br4 -1.202 2.163 -0.887 -0.010 0.367 1.635
O5 -1.173 0.793 2.244 -1.062 0.498 1.068
C6 -0.790 -0.435 2.692 -2.140 -2.548 1.944
O7 -1.596 -0.999 3.496 3.913 1.829 -3.363
C8 0.544 -1.005 1.874 -11.390 -6.663 3.378
C9 0.336 -1.017 0.536 4.739 5.075 -5.414
C10 1.327 -0.297 -0.157 3.544 1.138 1.519
C11 1.446 -0.294 -1.624 28.302 13.430 18.033
C12 0.616 -0.609 -2.218 -30.938 -15.768 -17.238
N13 0.257 -0.802 -3.774 8.613 5.214 5.368
O14 1.220 -0.197 -4.202 1.574 0.939 -3.266
O15 -0.588 -1.246 -4.353 -6.413 -3.591 -3.038
C16 -0.452 -1.472 -1.605 -4.590 -0.682 -1.760
C17 -0.660 -1.480 -0.272 0.078 -1.875 0.474
H18 -0.281 3.632 0.977 -0.105 0.239 -0.434
H19 -1.953 3.183 1.475 0.676 -0.548 -1.081
H20 1.226 -0.657 2.363 8.247 4.163 4.137
H21 0.401 -2.069 2.227 0.520 0.625 -0.070
H22 2.313 0.374 0.519 -3.325 -2.456 -2.261
H23 2.438 0.309 -2.004 -2.597 -1.635 0.695
H24 -1.526 -2.121 -2.231 3.937 2.399 1.379
H25 -1.308 -2.061 0.328 -1.648 -0.784 -0.519